# Computed conformers (isolated molecules, atoms numbered as in the SMILES, hydrogens last, from a machine-learned potential, ±0.1 kcal/mol)

## CS(=O)(=O)/C=C/OCN

| conformer | shape | energy above the lowest (kcal/mol) |
| --- | --- | --- |
| 1 | C1-S2-C5-C6 -111°; C5-C6-O7-C8 0°; C6-O7-C8-N9 180°; O7-C8-N9-H17 -62° | 0.00 |
| 2 | C1-S2-C5-C6 109°; C5-C6-O7-C8 -4°; C6-O7-C8-N9 -75°; O7-C8-N9-H17 63° | 0.27 |
| 3 | C1-S2-C5-C6 -111°; C5-C6-O7-C8 -2°; C6-O7-C8-N9 -76°; O7-C8-N9-H17 -61° | 0.70 |
| 4 | C1-S2-C5-C6 -111°; C5-C6-O7-C8 170°; C6-O7-C8-N9 -76°; O7-C8-N9-H17 66° | 0.81 |
| 5 | C1-S2-C5-C6 -111°; C5-C6-O7-C8 176°; C6-O7-C8-N9 176°; O7-C8-N9-H17 -61° | 1.50 |

## CS(=O)(=O)/C=C\OCN

| conformer | shape | energy above the lowest (kcal/mol) |
| --- | --- | --- |
| 1 | C1-S2-C5-C6 66°; C5-C6-O7-C8 133°; C6-O7-C8-N9 -71°; O7-C8-N9-H17 69° | 0.00 |
| 2 | C1-S2-C5-C6 64°; C5-C6-O7-C8 161°; C6-O7-C8-N9 169°; O7-C8-N9-H17 62° | 1.12 |
| 3 | C1-S2-C5-C6 -61°; C5-C6-O7-C8 177°; C6-O7-C8-N9 -77°; O7-C8-N9-H17 -59° | 1.42 |
| 4 | C1-S2-C5-C6 -178°; C5-C6-O7-C8 -6°; C6-O7-C8-N9 -81°; O7-C8-N9-H17 75°; hydrogen bond N9-H···O4 2.07 Å | 1.93 |

## CS(=O)(=O)/C=C/OCS

| conformer | shape | energy above the lowest (kcal/mol) |
| --- | --- | --- |
| 1 | C1-S2-C5-C6 -110°; C5-C6-O7-C8 2°; C6-O7-C8-S9 -75°; O7-C8-S9-H17 -75° | 0.00 |
| 2 | C1-S2-C5-C6 109°; C5-C6-O7-C8 2°; C6-O7-C8-S9 80°; O7-C8-S9-H17 -82° | 0.72 |
| 3 | C1-S2-C5-C6 -110°; C5-C6-O7-C8 -174°; C6-O7-C8-S9 71°; O7-C8-S9-H17 69° | 0.87 |
| 4 | C1-S2-C5-C6 -114°; C5-C6-O7-C8 175°; C6-O7-C8-S9 -69°; O7-C8-S9-H17 -69° | 1.22 |
| 5 | C1-S2-C5-C6 -112°; C5-C6-O7-C8 169°; C6-O7-C8-S9 -77°; O7-C8-S9-H17 80° | 1.52 |

## CS(=O)(=O)/C=C/OC[SiH3]

| conformer | shape | energy above the lowest (kcal/mol) |
| --- | --- | --- |
| 1 | C1-S2-C5-C6 -110°; C5-C6-O7-C8 0°; C6-O7-C8-Si9 -180° | 0.00 |
| 2 | C1-S2-C5-C6 109°; C5-C6-O7-C8 0°; C6-O7-C8-Si9 83° | 1.14 |
| 3 | C1-S2-C5-C6 -111°; C5-C6-O7-C8 1°; C6-O7-C8-Si9 81° | 1.27 |
| 4 | C1-S2-C5-C6 -110°; C5-C6-O7-C8 0°; C6-O7-C8-Si9 83° | 1.28 |
| 5 | C1-S2-C5-C6 -112°; C5-C6-O7-C8 174°; C6-O7-C8-Si9 173° | 1.84 |

## CS(=O)(=O)/C=C\OC[SiH3]

| conformer | shape | energy above the lowest (kcal/mol) |
| --- | --- | --- |
| 1 | C1-S2-C5-C6 -63°; C5-C6-O7-C8 -171°; C6-O7-C8-Si9 -180° | 0.00 |
| 2 | C1-S2-C5-C6 67°; C5-C6-O7-C8 145°; C6-O7-C8-Si9 -87° | 0.30 |
| 3 | C1-S2-C5-C6 -66°; C5-C6-O7-C8 -151°; C6-O7-C8-Si9 87° | 0.33 |
| 4 | C1-S2-C5-C6 180°; C5-C6-O7-C8 0°; C6-O7-C8-Si9 180° | 1.61 |

## CS(=O)(=O)/C=C\OCc1ccccc1

| conformer | shape | energy above the lowest (kcal/mol) |
| --- | --- | --- |
| 1 | C1-S2-C5-C6 -66°; C5-C6-O7-C8 -158°; C6-O7-C8-C9 67°; O7-C8-C9-C10 -150° | 0.00 |
| 2 | C1-S2-C5-C6 -65°; C5-C6-O7-C8 -154°; C6-O7-C8-C9 172°; O7-C8-C9-C10 133° | 1.44 |
| 3 | C1-S2-C5-C6 -61°; C5-C6-O7-C8 176°; C6-O7-C8-C9 -70°; O7-C8-C9-C10 -60° | 1.70 |